**Vibrations, computed (gas phase, harmonic)**

**COC(=O)n1nncc1NC(=O)c1cnc[nH]1, C8H8N6O3**

Vibrational wavenumbers, cm⁻¹: 36, 44, 61, 69, 106, 120, 151, 158, 185, 201, 217, 256, 324, 336, 360, 455, 508, 543, 594, 611, 649, 675, 686, 700, 749, 771, 788, 833, 844, 855, 874, 900, 939, 974, 1006, 1017, 1090, 1106, 1112, 1147, 1182, 1188, 1192, 1238, 1273, 1289, 1314, 1345, 1374, 1394, 1457, 1464, 1489, 1497, 1501, 1507, 1576, 1603, 1627, 1740, 1785, 3077, 3165, 3199, 3243, 3269, 3325, 3559, 3647
Zero-point energy: 475.9 kJ/mol
Entropy at 298.15 K (vibrations below 60 cm^-1 counted as 60): 515.4 J/(mol K)
Rotational constants (GHz): 0.891, 0.267, 0.205

**COC(=O)n1nnnc1C(N)=O, C4H5N5O3**

Vibrational wavenumbers, cm⁻¹: 27, 71, 77, 122, 136, 182, 200, 263, 299, 358, 367, 400, 470, 574, 589, 668, 689, 724, 778, 797, 838, 1000, 1008, 1086, 1114, 1147, 1183, 1190, 1235, 1275, 1336, 1373, 1476, 1486, 1499, 1504, 1550, 1630, 1780, 1863, 3076, 3167, 3200, 3590, 3732
Zero-point energy: 305.8 kJ/mol
Entropy at 298.15 K (vibrations below 60 cm^-1 counted as 60): 438.7 J/(mol K)
Rotational constants (GHz): 1.356, 0.907, 0.603

**COC(=O)n1nnnc1N(CCOCN)C1CCCC1, C11H20N6O3**

Vibrational wavenumbers, cm⁻¹: 20, 31, 48, 54, 62, 72, 81, 104, 117, 132, 148, 155, 160, 186, 200, 230, 269, 301, 345, 360, 394, 395, 408, 448, 480, 483, 560, 580, 608, 654, 696, 732, 759, 785, 812, 819, 834, 847, 868, 905, 914, 918, 941, 949, 966, 988, 1001, 1012, 1019, 1027, 1068, 1085, 1105, 1114, 1133, 1157, 1162, 1188, 1191, 1197, 1207, 1219, 1237, 1241, 1259, 1261, 1278, 1304, 1318, 1321, 1328, 1358, 1359, 1366, 1374, 1382, 1389, 1397, 1398, 1445, 1449, 1486, 1487, 1494, 1499, 1502, 1508, 1514, 1517, 1528, 1530, 1575, 1677, 1818, 2989, 3017, 3029, 3050, 3056, 3058, 3063, 3067, 3073, 3073, 3099, 3108, 3117, 3120, 3136, 3159, 3165, 3193, 3522, 3613
Zero-point energy: 885.3 kJ/mol
Entropy at 298.15 K (vibrations below 60 cm^-1 counted as 60): 614.8 J/(mol K)
Rotational constants (GHz): 0.399, 0.308, 0.233

**CO[C@@H](Br)C[C@H]1CCNCCC[C@@H]1S(=O)(=O)Nc1ccccc1, C16H25BrN2O3S**

Vibrational wavenumbers, cm⁻¹: 18, 41, 48, 58, 67, 71, 87, 116, 132, 138, 161, 166, 185, 197, 210, 230, 250, 261, 282, 287, 305, 314, 325, 345, 377, 381, 402, 413, 417, 437, 483, 504, 507, 531, 539, 546, 621, 623, 664, 678, 703, 716, 758, 759, 776, 810, 820, 835, 844, 867, 888, 912, 919, 942, 973, 983, 1002, 1016, 1018, 1023, 1028, 1052, 1070, 1089, 1098, 1106, 1118, 1122, 1155, 1172, 1174, 1179, 1182, 1192, 1202, 1204, 1215, 1217, 1236, 1246, 1263, 1270, 1288, 1312, 1314, 1327, 1338, 1348, 1349, 1361, 1378, 1379, 1388, 1399, 1404, 1407, 1417, 1429, 1441, 1473, 1481, 1483, 1488, 1494, 1494, 1499, 1504, 1507, 1511, 1517, 1533, 1638, 1651, 2933, 3018, 3024, 3030, 3038, 3042, 3053, 3063, 3066, 3069, 3071, 3077, 3084, 3096, 3098, 3117, 3138, 3161, 3170, 3182, 3194, 3208, 3245, 3568, 3608
Zero-point energy: 1067.5 kJ/mol
Entropy at 298.15 K (vibrations below 60 cm^-1 counted as 60): 664.5 J/(mol K)
Rotational constants (GHz): 0.280, 0.158, 0.127

**CO[C@@H](Br)CC[C@@H](C)[C@]1(N)[C@@H](SC)OSC[C@@H](N)[C@H]1N, C12H26BrN3O2S2**

Vibrational wavenumbers, cm⁻¹: 6, 28, 39, 66, 80, 91, 101, 104, 118, 131, 141, 166, 175, 187, 192, 206, 243, 247, 250, 258, 261, 274, 282, 299, 308, 319, 334, 352, 365, 372, 388, 412, 427, 449, 454, 516, 529, 607, 655, 676, 691, 738, 749, 775, 786, 786, 820, 851, 869, 881, 904, 910, 919, 950, 973, 978, 989, 1007, 1010, 1034, 1051, 1060, 1073, 1090, 1102, 1117, 1128, 1150, 1174, 1184, 1190, 1198, 1212, 1223, 1232, 1241, 1271, 1275, 1284, 1299, 1316, 1335, 1351, 1359, 1361, 1374, 1386, 1392, 1406, 1411, 1420, 1424, 1434, 1471, 1477, 1482, 1484, 1492, 1498, 1503, 1512, 1516, 1519, 1632, 1653, 1662, 2987, 3023, 3028, 3033, 3036, 3042, 3048, 3052, 3052, 3060, 3061, 3078, 3098, 3102, 3105, 3114, 3122, 3141, 3155, 3162, 3474, 3501, 3504, 3573, 3594, 3597
Zero-point energy: 1034.1 kJ/mol
Entropy at 298.15 K (vibrations below 60 cm^-1 counted as 60): 683.9 J/(mol K)
Rotational constants (GHz): 0.459, 0.096, 0.085

**CO[C@@H](Br)CC[C@@H](C)[C@]1(N)[C@@H](SC)OSC[C@H](N)[C@@H]1N, C12H26BrN3O2S2**

Vibrational wavenumbers, cm⁻¹: 3, 24, 35, 65, 73, 78, 98, 117, 121, 133, 144, 160, 167, 182, 188, 212, 217, 240, 249, 256, 261, 265, 270, 312, 319, 322, 349, 365, 374, 378, 388, 409, 439, 459, 495, 524, 540, 584, 597, 650, 684, 708, 740, 766, 769, 806, 811, 830, 865, 877, 902, 908, 912, 931, 958, 979, 988, 998, 1003, 1029, 1047, 1069, 1080, 1093, 1104, 1120, 1134, 1142, 1165, 1175, 1184, 1190, 1209, 1214, 1231, 1250, 1256, 1274, 1291, 1298, 1313, 1327, 1344, 1353, 1359, 1366, 1370, 1387, 1398, 1414, 1415, 1420, 1435, 1453, 1476, 1477, 1484, 1493, 1493, 1498, 1510, 1515, 1515, 1642, 1653, 1664, 3004, 3022, 3033, 3041, 3048, 3050, 3052, 3056, 3063, 3088, 3098, 3101, 3105, 3110, 3115, 3125, 3139, 3151, 3153, 3160, 3476, 3482, 3510, 3559, 3575, 3604
Zero-point energy: 1033.2 kJ/mol
Entropy at 298.15 K (vibrations below 60 cm^-1 counted as 60): 686.3 J/(mol K)
Rotational constants (GHz): 0.387, 0.103, 0.092